Calculated reaction enthalpies from bond strengths (gas phase, 298.15 K, bond dissociation enthalpies in kJ/mol, ±1.9 kJ/mol)

CC(C#N)CCCl + C (methane) -> CC(C)(C#N)CCCl + [H][H] (hydrogen): ΔH 49.8 kJ/mol
  broken: C-H in CC(C#N)CCCl 382.7, C-H in C (methane) 438.0
  formed: C-C in CC(C)(C#N)CCCl 335.5, H-H in [H][H] (hydrogen) 435.4